# Enthalpies of homolysis (calculated, gas phase, 298.15 K, from a machine-learned potential, ±2 kJ/mol)

## NC(=O)C=CC=CC=O

bond: radicals formed; enthalpy of homolysis (kJ/mol)
C-N: [NH2] + O=[C]C=CC=CC=O; 413
C-C: N[C]=O + [CH]=CC=CC=O; 419
C-C: [CH]=CC(N)=O + [CH]=CC=O; 495
C-C: [CH]=CC=CC(N)=O + [CH]=O; 411
N-H: [NH]C(=O)C=CC=CC=O + [H]; 474
C-H: NC(=O)[C]=CC=CC=O + [H]; 464
C-H: NC(=O)C=[C]C=CC=O + [H]; 421
C-H: NC(=O)C=C[C]=CC=O + [H]; 418
C-H: NC(=O)C=CC=[C]C=O + [H]; 476
C-H: NC(=O)C=CC=C[C]=O + [H]; 379

## NC=CC=CB(O)O

C-N: [NH2] + [CH]=CC=CB(O)O; 438
C-C: [CH]=CN + [CH]=CB(O)O; 491
C-B: [CH]=CC=CN + O[B]O; 495
B-O: NC=CC=C[B]O + [OH]; 615
N-H: [NH]C=CC=CB(O)O + [H]; 346
C-H: N[C]=CC=CB(O)O + [H]; 452
C-H: NC=[C]C=CB(O)O + [H]; 432
C-H: NC=C[C]=CB(O)O + [H]; 408
C-H: NC=CC=[C]B(O)O + [H]; 438
O-H: NC=CC=CB([O])O + [H]; 481

## NC=CC=CC(F)(F)F

C-N: [NH2] + [CH]=CC=CC(F)(F)F; 441
C-C: [CH]=CN + [CH]=CC(F)(F)F; 510
C-C: [CH]=CC=CN + F[C](F)F; 469
C-F: NC=CC=C[C](F)F + [F]; 472
N-H: [NH]C=CC=CC(F)(F)F + [H]; 352
C-H: N[C]=CC=CC(F)(F)F + [H]; 452
C-H: NC=[C]C=CC(F)(F)F + [H]; 449
C-H: NC=C[C]=CC(F)(F)F + [H]; 422
C-H: NC=CC=[C]C(F)(F)F + [H]; 479

## NC=CC=CCCl

C-N: [NH2] + [CH]=CC=CCCl; 435
C-C: [CH]=CN + [CH]=CCCl; 500
C-C: [CH]=CC=CN + [CH2]Cl; 422
C-Cl: [CH2]C=CC=CN + [Cl]; 266
N-H: [NH]C=CC=CCCl + [H]; 344
C-H: N[C]=CC=CCCl + [H]; 450
C-H: NC=[C]C=CCCl + [H]; 439
C-H: NC=C[C]=CCCl + [H]; 416
C-H: NC=CC=[C]CCl + [H]; 459
C-H: NC=CC=C[CH]Cl + [H]; 326